Conformers, calculated (isolated molecules, atoms numbered as in the SMILES, hydrogens last, from a machine-learned potential, ±0.4 kJ/mol):

CC(=O)/C=C/C=N\c1ccccc1:

| conformer | shape | ΔE (kJ/mol) |
| --- | --- | --- |
| 1 | C1-C2-C4-C5 0°; C4-C5-C6-N7 180°; C6-N7-C8-C9 91° | 0.00 |
| 2 | C1-C2-C4-C5 -180°; C4-C5-C6-N7 -176°; C6-N7-C8-C9 59° | 3.07 |
| 3 | C1-C2-C4-C5 -180°; C4-C5-C6-N7 30°; C6-N7-C8-C9 70° | 15.31 |
| 4 | C1-C2-C4-C5 2°; C4-C5-C6-N7 32°; C6-N7-C8-C9 -115° | 17.90 |

CC(=O)/C=C\C=N\c1ccccc1:

| conformer | shape | ΔE (kJ/mol) |
| --- | --- | --- |
| 1 | C1-C2-C4-C5 -173°; C4-C5-C6-N7 -177°; C6-N7-C8-C9 146° | 0.00 |
| 2 | C1-C2-C4-C5 -2°; C4-C5-C6-N7 180°; C6-N7-C8-C9 141° | 9.91 |
| 3 | C1-C2-C4-C5 69°; C4-C5-C6-N7 12°; C6-N7-C8-C9 -142° | 19.02 |
| 4 | C1-C2-C4-C5 -103°; C4-C5-C6-N7 24°; C6-N7-C8-C9 45° | 21.79 |

COC(=O)[C@@H](N)C(=O)NCC(F)(F)F:

| conformer | shape | ΔE (kJ/mol) |
| --- | --- | --- |
| 1 | C1-O2-C3-O4 -5°; O2-C3-C5-N6 147°; C3-C5-N6-H19 33°; C3-C5-C7-O8 38°; C5-C7-N9-C10 -177° | 0.00 |
| 2 | C1-O2-C3-O4 -5°; O2-C3-C5-N6 146°; C3-C5-N6-H19 35°; C3-C5-C7-O8 38°; C5-C7-N9-C10 178°; hydrogen bond N9-H···N6 2.13 Å | 0.63 |
| 3 | C1-O2-C3-O4 -3°; O2-C3-C5-N6 161°; C3-C5-N6-H19 22°; C3-C5-C7-O8 -125°; C5-C7-N9-C10 -177°; hydrogen bond N6-H···O4 2.23 Å; hydrogen bond N6-H···O8 2.20 Å | 4.77 |
| 4 | C1-O2-C3-O4 4°; O2-C3-C5-N6 -55°; C3-C5-N6-H19 42°; C3-C5-C7-O8 35°; C5-C7-N9-C10 179° | 5.56 |

C#Cc1ncc2nc(NOC(=O)OC3CCCCCC3)[nH]c2c1Cl:

| conformer | shape | ΔE (kJ/mol) |
| --- | --- | --- |
| 1 | N7-C8-N9-O10 117°; C8-N9-O10-C11 92°; N9-O10-C11-O12 -16°; O10-C11-O13-C14 176°; C11-O13-C14-C15 81°; hydrogen bond N21-H···O12 2.07 Å | 0.00 |
| 2 | N7-C8-N9-O10 115°; C8-N9-O10-C11 92°; N9-O10-C11-O12 -15°; O10-C11-O13-C14 173°; C11-O13-C14-C15 -78°; hydrogen bond N21-H···O12 2.06 Å | 0.44 |
| 3 | N7-C8-N9-O10 116°; C8-N9-O10-C11 92°; N9-O10-C11-O12 -15°; O10-C11-O13-C14 173°; C11-O13-C14-C15 72°; hydrogen bond N21-H···O12 2.07 Å | 8.31 |
| 4 | N7-C8-N9-O10 117°; C8-N9-O10-C11 93°; N9-O10-C11-O12 -15°; O10-C11-O13-C14 176°; C11-O13-C14-C15 71°; hydrogen bond N21-H···O12 2.08 Å | 8.39 |
| 5 | N7-C8-N9-O10 116°; C8-N9-O10-C11 92°; N9-O10-C11-O12 -15°; O10-C11-O13-C14 171°; C11-O13-C14-C15 157°; hydrogen bond N21-H···O12 2.06 Å | 13.93 |

COc1ccnc(NO)n1:

| conformer | shape | ΔE (kJ/mol) |
| --- | --- | --- |
| 1 | C1-O2-C3-C4 -180°; N6-C7-N8-O9 -18°; C7-N8-O9-H17 12°; hydrogen bond O9-H···N6 1.94 Å | 0.00 |
| 2 | C1-O2-C3-C4 179°; N6-C7-N8-O9 162°; C7-N8-O9-H17 15°; hydrogen bond O9-H···N10 1.96 Å | 4.94 |
| 3 | C1-O2-C3-C4 0°; N6-C7-N8-O9 163°; C7-N8-O9-H17 14°; hydrogen bond O9-H···N10 1.95 Å | 16.05 |
| 4 | C1-O2-C3-C4 1°; N6-C7-N8-O9 -19°; C7-N8-O9-H17 14°; hydrogen bond O9-H···N6 1.94 Å | 16.90 |

C=Cc1snc(OCOCC(=O)c2nc[nH]c2C(C)(C)C)c1Br:

| conformer | shape | ΔE (kJ/mol) |
| --- | --- | --- |
| 1 | C1-C2-C3-S4 1°; N5-C6-O7-C8 4°; C6-O7-C8-O9 177°; O7-C8-O9-C10 -73°; C8-O9-C10-C11 -76° | 0.00 |
| 2 | C1-C2-C3-S4 -178°; N5-C6-O7-C8 5°; C6-O7-C8-O9 75°; O7-C8-O9-C10 -125°; C8-O9-C10-C11 -70° | 4.72 |
| 3 | C1-C2-C3-S4 -1°; N5-C6-O7-C8 9°; C6-O7-C8-O9 76°; O7-C8-O9-C10 72°; C8-O9-C10-C11 81° | 9.86 |
| 4 | C1-C2-C3-S4 178°; N5-C6-O7-C8 -4°; C6-O7-C8-O9 -76°; O7-C8-O9-C10 -63°; C8-O9-C10-C11 100° | 10.06 |
| 5 | C1-C2-C3-S4 -1°; N5-C6-O7-C8 26°; C6-O7-C8-O9 132°; O7-C8-O9-C10 -59°; C8-O9-C10-C11 -52° | 10.41 |